Enthalpies of isomers, computed (isolated molecules, 298.15 K, ±0.3 kcal/mol):

**C10H8F3NO**

isomer: relative enthalpy (kcal/mol)
- O=C(Cc1ccccc1)/N=C\C(F)(F)F: 2.3
- O=C(Cc1ccccc1)/N=C/C(F)(F)F: 0.0

**C10H12N6O6S2**

- CS(=O)(=O)CS(=O)(=O)[C@@H]1CON[C@]1(C#N)NC(=O)c1cnncn1: 3.3
- CS(=O)(=O)CS(=O)(=O)[C@@H]1CON[C@@]1(C#N)NC(=O)c1cnncn1: 0.0